Computed bond dissociation enthalpies (gas phase, 298.15 K, ±2 kJ/mol)

**CN(CCC#N)[N+](=O)[O-]**

bond	radicals formed	bond dissociation enthalpy (kJ/mol)
C-N	methyl radical, [CH3] + N#CCC[N][N+](=O)[O-]	361
C-N	C[N][N+](=O)[O-] + [CH2]CC#N	358
C-C	[CH2]N(C)[N+](=O)[O-] + [CH2]C#N	315
C-C	[CH2]CN(C)[N+](=O)[O-] + [C]#N	505
C-H	[CH2]N(CCC#N)[N+](=O)[O-] + hydrogen atom, [H]	393
C-H	CN([CH]CC#N)[N+](=O)[O-] + hydrogen atom, [H]	407
C-H	CN(C[CH]C#N)[N+](=O)[O-] + hydrogen atom, [H]	394
N-N	C[N]CCC#N + O=[N+][O-]	193

**NC(=O)c1ncccn1**

bond	radicals formed	bond dissociation enthalpy (kJ/mol)
C-N	amino radical, [NH2] + O=[C]c1ncccn1	427
C-C	N[C]=O + [c]1ncccn1	402
N-H	[NH]C(=O)c1ncccn1 + hydrogen atom, [H]	484
C-H	NC(=O)c1n[c]ccn1 + hydrogen atom, [H]	446
C-H	NC(=O)c1nc[c]cn1 + hydrogen atom, [H]	480

**CC(C)(C)CC=N**

bond	radicals formed	bond dissociation enthalpy (kJ/mol)
C-C	methyl radical, [CH3] + C[C](C)CC=N	363
C-C	tert-butyl radical, C[C](C)C + [CH2]C=N	318
C-C	[CH2]C(C)(C)C + [CH]=N	372
C-H	[CH2]C(C)(C)CC=N + hydrogen atom, [H]	426
C-H	CC(C)(C)[CH]C=N + hydrogen atom, [H]	374
C-H	CC(C)(C)C[C]=N + hydrogen atom, [H]	397
N-H	CC(C)(C)CC=[N] + hydrogen atom, [H]	373

**O=C1CC(CO)CN1**

bond	radicals formed	bond dissociation enthalpy (kJ/mol)
C-C	O=C1C[CH]CN1 + [CH2]O	357
C-O	[CH2]C1CNC(=O)C1 + hydroxyl radical, [OH]	396
C-H	O=C1[CH]C(CO)CN1 + hydrogen atom, [H]	402
C-H	O=C1C[C](CO)CN1 + hydrogen atom, [H]	409
C-H	O=C1CC([CH]O)CN1 + hydrogen atom, [H]	399
O-H	[O]CC1CNC(=O)C1 + hydrogen atom, [H]	440
C-H	O=C1CC(CO)[CH]N1 + hydrogen atom, [H]	391
N-H	O=C1CC(CO)C[N]1 + hydrogen atom, [H]	452